Conformers of C=C(/C=C/B(O)O)CC(C)=O (calculated, gas phase, atoms numbered as in the SMILES, hydrogens last, ±0.4 kJ/mol)

{"conformer": "1", "shape": "C1-C2-C3-C4 -179°; C3-C4-B5-O6 -1°; C4-B5-O6-H16 180°; C4-B5-O7-H17 0°; C1-C2-C8-C9 -114°", "delta_e_kj_per_mol": 0.0}
{"conformer": "2", "shape": "C1-C2-C3-C4 179°; C3-C4-B5-O6 178°; C4-B5-O6-H16 -180°; C4-B5-O7-H17 180°; C1-C2-C8-C9 113°", "delta_e_kj_per_mol": 13.0}
{"conformer": "3", "shape": "C1-C2-C3-C4 -179°; C3-C4-B5-O6 0°; C4-B5-O6-H16 180°; C4-B5-O7-H17 -179°; C1-C2-C8-C9 -109°", "delta_e_kj_per_mol": 17.6}
{"conformer": "4", "shape": "C1-C2-C3-C4 -179°; C3-C4-B5-O6 -179°; C4-B5-O6-H16 -180°; C4-B5-O7-H17 -179°; C1-C2-C8-C9 79°", "delta_e_kj_per_mol": 17.6}